Deprotonation enthalpies, computed (gas phase, 298.15 K, ±1.9 kJ/mol)

**CC(=O)C(=O)CC#N**

ion formed	atom	deprotonation enthalpy (kJ/mol)
CC(=O)C(=O)[CH-]C#N	C	1370
[CH2-]C(=O)C(=O)CC#N	C	1433

**CC(=O)C(=O)CF**

ion formed	atom	deprotonation enthalpy (kJ/mol)
[CH2-]C(=O)C(=O)CF	C	1457
CC(=O)C(=O)[CH-]F	C	1461

**CC(=O)C(=O)OC(F)(F)F**

ion formed	atom	deprotonation enthalpy (kJ/mol)
[CH2-]C(=O)C(=O)OC(F)(F)F	C	1440

**CC(=O)C(=O)[N+](=O)[O-]**

ion formed	atom	deprotonation enthalpy (kJ/mol)
[CH2-]C(=O)C(=O)[N+](=O)[O-]	C	1403